A distorted molecule: calculated positions (bohr) and forces (hartree/bohr, ±0.00018); atoms in the order of the SMILES, hydrogens last

NC(=O)/C=C/C=N/CC(=O)O

Energy above the relaxed shape: 0.0630 hartree

19
positions, forces
N 0.365 -7.825 2.579 0.0052 -0.0688 0.0311
C -0.894 -5.821 1.862 -0.1723 -0.0241 0.0071
O -3.461 -5.960 1.859 0.1132 0.0134 -0.0026
C 0.397 -3.633 1.069 0.0380 0.0291 -0.0174
C -0.725 -1.517 0.230 0.0857 -0.0052 0.0023
C 0.739 0.660 -0.681 -0.0691 0.0012 0.0080
N -0.524 2.621 -1.411 0.0175 -0.0311 -0.0049
C 0.968 4.649 -2.353 0.0294 0.0377 0.1140
C -0.215 7.141 -1.361 0.0185 0.0258 -0.0476
O 0.706 9.201 -1.583 0.0321 0.0002 0.0039
O -2.561 7.071 -0.725 -0.0509 -0.0503 0.0167
H 2.220 -7.695 2.880 0.0081 -0.0019 0.0001
H -0.556 -9.507 3.334 0.0193 0.0535 -0.0241
H 2.463 -3.779 0.988 -0.0054 0.0033 0.0019
H -2.595 -1.425 0.223 -0.0814 0.0067 -0.0014
H 2.697 0.620 -0.570 0.0386 -0.0009 -0.0027
H 2.977 4.784 -1.542 -0.0233 -0.0102 -0.0109
H 1.157 4.705 -4.222 -0.0015 0.0026 -0.0803
H -3.052 5.257 -0.863 -0.0016 0.0191 0.0067